Bonds broken and formed (calculated, gas phase, 298.15 K, bond dissociation enthalpies in kJ/mol, ±2 kJ/mol):

O=NOCC=CCCl + F → FCCl + C=CCON=O; broken C-C in O=NOCC=CCCl 417, F-H in F 570; formed C-F in FCCl 459, C-H in C=CCON=O 468; ΔH 987 - 927 = 60 kJ/mol

CC=C=CCC + ClCl → Cl + CC=C=CC(C)Cl; broken H-C in CC=C=CCC 361, Cl-Cl in ClCl 242; formed H-Cl in Cl 431, C-Cl in CC=C=CC(C)Cl 300; ΔH 603 - 731 = -128 kJ/mol

CCCN(C)C(=O)CF + ClCl → Cl + CC(Cl)CN(C)C(=O)CF; broken H-C in CCCN(C)C(=O)CF 415, Cl-Cl in ClCl 242; formed H-Cl in Cl 431, C-Cl in CC(Cl)CN(C)C(=O)CF 361; ΔH 657 - 792 = -135 kJ/mol

CP(C)N(C=O)C(=O)O + F → O=CF + CP(C)NC(=O)O; broken C-N in CP(C)N(C=O)C(=O)O 350, F-H in F 570; formed C-F in O=CF 504, N-H in CP(C)NC(=O)O 397; ΔH 920 - 901 = 19 kJ/mol

COCCC(=O)C=[N+]=[N-] + Br → COCBr + CC(=O)C=[N+]=[N-]; broken C-C in COCCC(=O)C=[N+]=[N-] 333, Br-H in Br 365; formed C-Br in COCBr 290, C-H in CC(=O)C=[N+]=[N-] 402; ΔH 698 - 692 = 6 kJ/mol

C=CC(O)C(F)(F)F + Br → C=CC(Br)C(F)(F)F + O; broken C-O in C=CC(O)C(F)(F)F 337, Br-H in Br 365; formed C-Br in C=CC(Br)C(F)(F)F 224, O-H in O 496; ΔH 702 - 720 = -18 kJ/mol